Enthalpies of homolysis (calculated, isolated molecules, 298.15 K, some bonds left out, machine-learned potential, ±0.5 kcal/mol)

CC(C)NC(C#N)C(=O)O

bond	radicals formed	enthalpy of homolysis (kcal/mol)
C-C	[CH3] + C[CH]NC(C#N)C(=O)O	84.5
C-N	C[CH]C + N#CC([NH])C(=O)O	87.1
C-N	CC(C)[NH] + N#C[CH]C(=O)O	73.1
C-C	CC(C)N[CH]C(=O)O + [C]#N	94.6
C-C	CC(C)N[CH]C#N + O=[C]O	70.3
C-O	CC(C)NC([C]=O)C#N + [OH]	110.0
C-H	[CH2]C(C)NC(C#N)C(=O)O + [H]	102.7
C-H	C[C](C)NC(C#N)C(=O)O + [H]	92.9
N-H	CC(C)[N]C(C#N)C(=O)O + [H]	98.3
C-H	CC(C)N[C](C#N)C(=O)O + [H]	70.7

CS(=O)(=O)c1ccc2cc(C(N)=O)oc2c1

bond	radicals formed	enthalpy of homolysis (kcal/mol)
C-S	[CH3] + NC(=O)c1cc2ccc([S](=O)=O)cc2o1	71.9
C-S	C[S](=O)=O + NC(=O)c1cc2cc[c]cc2o1	83.2
C-C	CS(=O)(=O)c1ccc2c[c]oc2c1 + N[C]=O	109.2
C-N	CS(=O)(=O)c1ccc2cc([C]=O)oc2c1 + [NH2]	102.2
C-H	[CH2]S(=O)(=O)c1ccc2cc(C(N)=O)oc2c1 + [H]	104.2
C-H	CS(=O)(=O)c1[c]cc2cc(C(N)=O)oc2c1 + [H]	115.0
C-H	CS(=O)(=O)c1c[c]c2cc(C(N)=O)oc2c1 + [H]	114.3
C-H	CS(=O)(=O)c1ccc2[c]c(C(N)=O)oc2c1 + [H]	122.0
N-H	CS(=O)(=O)c1ccc2cc(C([NH])=O)oc2c1 + [H]	114.2
C-H	CS(=O)(=O)c1[c]c2oc(C(N)=O)cc2cc1 + [H]	117.0

CCC1NC1c1ccncc1

bond	radicals formed	enthalpy of homolysis (kcal/mol)
C-C	[CH3] + [CH2]C1NC1c1ccncc1	86.4
C-C	[CH2]C + [CH]1NC1c1ccncc1	96.5
C-C	CCC1[CH]N1 + [c]1ccncc1	110.1
C-H	[CH2]CC1NC1c1ccncc1 + [H]	101.7
C-H	C[CH]C1NC1c1ccncc1 + [H]	96.2
C-H	CC[C]1NC1c1ccncc1 + [H]	103.6
N-H	CCC1[N]C1c1ccncc1 + [H]	95.5
C-H	CCC1N[C]1c1ccncc1 + [H]	97.0
C-H	CCC1NC1c1[c]cncc1 + [H]	113.3
C-H	CCC1NC1c1c[c]ncc1 + [H]	107.3